**Bonds broken and formed, computed (gas phase, 298.15 K, bond dissociation enthalpies in kJ/mol, ±2 kJ/mol)**

allylcyclopentane, C=CCC1CCCC1 + water, O → allyl alcohol, C=CCO + cyclopentane, C1CCCC1: ΔH 61.9 kJ/mol
  broken: C-C in allylcyclopentane, C=CCC1CCCC1 298.7, O-H in water, O 496.4
  formed: C-O in allyl alcohol, C=CCO 331.2, C-H in cyclopentane, C1CCCC1 402.0

CC1CCC(C(=O)O)C1 + methane, C → CC(=O)C1CCC(C)C1 + water, O: ΔH 45.3 kJ/mol
  broken: C-O in CC1CCC(C(=O)O)C1 456.5, C-H in methane, C 438.0
  formed: C-C in CC(=O)C1CCC(C)C1 352.8, O-H in water, O 496.4